Enthalpies of homolysis, calculated (gas phase, 298.15 K, ±0.5 kcal/mol)

FC(F)(F)c1ccc2cccc(S)c2c1:

| bond | radicals formed | enthalpy of homolysis (kcal/mol) |
| --- | --- | --- |
| C-F | [F] + F[C](F)c1ccc2cccc(S)c2c1 | 118.0 |
| C-C | F[C](F)F + Sc1cccc2cc[c]cc12 | 110.8 |
| C-S | FC(F)(F)c1ccc2ccc[c]c2c1 + [SH] | 87.9 |
| C-H | FC(F)(F)c1[c]cc2cccc(S)c2c1 + [H] | 114.4 |
| C-H | FC(F)(F)c1c[c]c2cccc(S)c2c1 + [H] | 113.7 |
| C-H | FC(F)(F)c1ccc2[c]ccc(S)c2c1 + [H] | 113.9 |
| C-H | FC(F)(F)c1ccc2c[c]cc(S)c2c1 + [H] | 112.9 |
| C-H | FC(F)(F)c1ccc2cc[c]c(S)c2c1 + [H] | 112.9 |
| S-H | FC(F)(F)c1ccc2cccc([S])c2c1 + [H] | 79.3 |
| C-H | FC(F)(F)c1[c]c2c(S)cccc2cc1 + [H] | 113.1 |

CC(CCN(C)C)C(=O)O:

| bond | radicals formed | enthalpy of homolysis (kcal/mol) |
| --- | --- | --- |
| C-C | [CH3] + CN(C)CC[CH]C(=O)O | 84.7 |
| C-C | C[CH]C(=O)O + [CH2]CN(C)C | 83.7 |
| C-C | [CH2]C(C)C(=O)O + [CH2]N(C)C | 83.7 |
| C-N | [CH2]CC(C)C(=O)O + C[N]C | 81.6 |
| C-N | C[N]CCC(C)C(=O)O + [CH3] | 79.5 |
| C-C | C[CH]CCN(C)C + O=[C]O | 93.5 |
| C-O | CC([C]=O)CCN(C)C + [OH] | 110.6 |
| C-H | [CH2]C(CCN(C)C)C(=O)O + [H] | 102.4 |
| C-H | C[C](CCN(C)C)C(=O)O + [H] | 91.7 |
| C-H | CC([CH]CN(C)C)C(=O)O + [H] | 97.9 |
| C-H | CC(C[CH]N(C)C)C(=O)O + [H] | 93.8 |
| C-H | [CH2]N(C)CCC(C)C(=O)O + [H] | 94.4 |
| O-H | CC(CCN(C)C)C([O])=O + [H] | 110.1 |

CC(=O)c1ccn[nH]1:

| bond | radicals formed | enthalpy of homolysis (kcal/mol) |
| --- | --- | --- |
| C-C | [CH3] + O=[C]c1ccn[nH]1 | 88.0 |
| C-C | C[C]=O + [c]1ccn[nH]1 | 107.1 |
| C-H | [CH2]C(=O)c1ccn[nH]1 + [H] | 96.3 |
| C-H | CC(=O)c1[c]cn[nH]1 + [H] | 120.5 |
| C-H | CC(=O)c1c[c]n[nH]1 + [H] | 117.9 |
| N-H | CC(=O)C1=CC=N[N]1 + [H] | 110.7 |

CSc1coc(C)n1:

| bond | radicals formed | enthalpy of homolysis (kcal/mol) |
| --- | --- | --- |
| C-S | [CH3] + Cc1nc([S])co1 | 65.8 |
| C-S | C[S] + Cc1n[c]co1 | 92.5 |
| C-C | CSc1co[c]n1 + [CH3] | 113.2 |
| C-H | [CH2]Sc1coc(C)n1 + [H] | 95.3 |
| C-H | CSc1[c]oc(C)n1 + [H] | 122.1 |
| C-H | [CH2]c1nc(SC)co1 + [H] | 90.0 |

C#CN1CCC(C(N)=O)C1:

| bond | radicals formed | enthalpy of homolysis (kcal/mol) |
| --- | --- | --- |
| C-N | [C]#C + NC(=O)C1CC[N]C1 | 112.5 |
| C-C | C#CN1C[CH]CC1 + N[C]=O | 85.4 |
| C-N | C#CN1CCC([C]=O)C1 + [NH2] | 100.1 |
| C-H | [C]#CN1CCC(C(N)=O)C1 + [H] | 113.1 |
| C-H | C#CN1[CH]CC(C(N)=O)C1 + [H] | 92.5 |
| C-H | C#CN1C[CH]C(C(N)=O)C1 + [H] | 97.4 |
| C-H | C#CN1CC[C](C(N)=O)C1 + [H] | 92.1 |
| N-H | C#CN1CCC(C([NH])=O)C1 + [H] | 112.7 |
| C-H | C#CN1[CH]C(C(N)=O)CC1 + [H] | 90.8 |

NCCC(=O)c1cccc(Cl)c1:

| bond | radicals formed | enthalpy of homolysis (kcal/mol) |
| --- | --- | --- |
| C-N | [NH2] + [CH2]CC(=O)c1cccc(Cl)c1 | 86.9 |
| C-C | [CH2]N + [CH2]C(=O)c1cccc(Cl)c1 | 78.4 |
| C-C | [CH2]CN + O=[C]c1cccc(Cl)c1 | 86.4 |
| C-C | NCC[C]=O + Clc1c[c]ccc1 | 98.2 |
| C-Cl | NCCC(=O)c1c[c]ccc1 + [Cl] | 96.5 |
| N-H | [NH]CCC(=O)c1cccc(Cl)c1 + [H] | 100.8 |
| C-H | N[CH]CC(=O)c1cccc(Cl)c1 + [H] | 91.7 |
| C-H | NC[CH]C(=O)c1cccc(Cl)c1 + [H] | 93.4 |
| C-H | NCCC(=O)c1[c]ccc(Cl)c1 + [H] | 113.3 |
| C-H | NCCC(=O)c1c[c]cc(Cl)c1 + [H] | 112.9 |
| C-H | NCCC(=O)c1cc[c]c(Cl)c1 + [H] | 114.6 |
| C-H | NCCC(=O)c1[c]c(Cl)ccc1 + [H] | 113.5 |

C#Cc1cc(C(F)(F)F)nc(Br)n1:

| bond | radicals formed | enthalpy of homolysis (kcal/mol) |
| --- | --- | --- |
| C-C | [C]#C + FC(F)(F)c1c[c]nc(Br)n1 | 133.1 |
| C-C | C#Cc1c[c]nc(Br)n1 + F[C](F)F | 102.3 |
| C-F | C#Cc1cc([C](F)F)nc(Br)n1 + [F] | 116.9 |
| C-Br | C#Cc1cc(C(F)(F)F)n[c]n1 + [Br] | 77.6 |
| C-H | [C]#Cc1cc(C(F)(F)F)nc(Br)n1 + [H] | 134.4 |
| C-H | C#Cc1[c]c(C(F)(F)F)nc(Br)n1 + [H] | 117.3 |

CS(=O)(=O)C1CN(c2ccccc2)CCO1:

| bond | radicals formed | enthalpy of homolysis (kcal/mol) |
| --- | --- | --- |
| C-S | [CH3] + O=[S](=O)C1CN(c2ccccc2)CCO1 | 69.1 |
| C-S | C[S](=O)=O + [CH]1CN(c2ccccc2)CCO1 | 67.4 |
| C-N | CS(=O)(=O)C1C[N]CCO1 + [c]1ccccc1 | 95.7 |
| C-H | [CH2]S(=O)(=O)C1CN(c2ccccc2)CCO1 + [H] | 104.9 |
| C-H | CS(=O)(=O)[C]1CN(c2ccccc2)CCO1 + [H] | 95.2 |
| C-H | CS(=O)(=O)C1[CH]N(c2ccccc2)CCO1 + [H] | 87.2 |
| C-H | CS(=O)(=O)C1CN(c2[c]cccc2)CCO1 + [H] | 112.0 |
| C-H | CS(=O)(=O)C1CN(c2c[c]ccc2)CCO1 + [H] | 112.5 |
| C-H | CS(=O)(=O)C1CN(c2cc[c]cc2)CCO1 + [H] | 113.6 |
| C-H | CS(=O)(=O)C1CN(c2ccccc2)[CH]CO1 + [H] | 91.7 |
| C-H | CS(=O)(=O)C1CN(c2ccccc2)C[CH]O1 + [H] | 98.0 |